Calculated positions (Å), a relaxed molecule. Atoms in the order of the SMILES, hydrogens last

**NC/C=C/ON=O**

| atom | x (Å) | y (Å) | z (Å) |
| --- | --- | --- | --- |
| N1 | 1.283 | -0.402 | -2.000 |
| C2 | 0.313 | 0.477 | -1.348 |
| C3 | 0.465 | 0.388 | 0.135 |
| C4 | -0.544 | 0.035 | 0.922 |
| O5 | -0.384 | -0.034 | 2.289 |
| N6 | -1.630 | -0.444 | 2.900 |
| O7 | -1.515 | -0.514 | 4.057 |
| H8 | 1.070 | -1.369 | -1.793 |
| H9 | 1.241 | -0.295 | -3.004 |
| H10 | 0.530 | 1.495 | -1.674 |
| H11 | -0.729 | 0.268 | -1.617 |
| H12 | 1.435 | 0.606 | 0.561 |
| H13 | -1.537 | -0.211 | 0.572 |